**Reaction energies, calculated (gas phase, 298.15 K, ±0.5 kcal/mol)**

{"reaction": "Oc1csnn1 + ClCl -> Oc1nnsc1Cl + Cl", "heat_of_reaction_kcal_per_mol": -22.2, "gibbs_energy_of_reaction_kcal_per_mol": -21.9, "log10_k": 16.1}